Reaction thermochemistry, computed (gas phase, 298.15 K, machine-learned potential, ±0.7 kcal/mol)

{"reaction": "CN(C)c1ccc(Cl)o1 + ClCl (chlorine) → CN(C)c1cc(Cl)c(Cl)o1 + Cl (hydrogen chloride)", "type": "chlorination of the aromatic ring", "delta_h_kcal_per_mol": -26.1}
{"reaction": "CN(C)c1ccc(Cl)o1 + ClCl (chlorine) → CN(C)c1oc(Cl)cc1Cl + Cl (hydrogen chloride)", "type": "chlorination of the aromatic ring", "delta_h_kcal_per_mol": -23.0}
{"reaction": "CN(C)c1ccc(Cl)o1 + O[N+](=O)[O-] (nitric acid) → CN(C)c1oc(Cl)cc1[N+](=O)[O-] + O (water)", "type": "nitration of the aromatic ring with nitric acid", "delta_h_kcal_per_mol": -26.8}
{"reaction": "CN(C)c1ccc(Cl)o1 + ClCl (chlorine) → CN(CCl)c1ccc(Cl)o1 + Cl (hydrogen chloride)", "type": "chlorination of a saturated carbon", "delta_h_kcal_per_mol": -32.4}
{"reaction": "CN(C)c1ccc(Cl)o1 + O[N+](=O)[O-] (nitric acid) → CN(C)c1cc([N+](=O)[O-])c(Cl)o1 + O (water)", "type": "nitration of the aromatic ring with nitric acid", "delta_h_kcal_per_mol": -25.9}
{"reaction": "CN(C)c1ccc(N)o1 + O[N+](=O)[O-] (nitric acid) → CN(C)c1oc(N)cc1[N+](=O)[O-] + O (water)", "type": "nitration of the aromatic ring with nitric acid", "delta_h_kcal_per_mol": -28.4}
{"reaction": "CN(C)c1ccc(N)o1 + O[N+](=O)[O-] (nitric acid) → CN(C)c1cc([N+](=O)[O-])c(N)o1 + O (water)", "type": "nitration of the aromatic ring with nitric acid", "delta_h_kcal_per_mol": -36.0}
{"reaction": "CN(C)c1ccc(N)o1 + ClCl (chlorine) → CN(CCl)c1ccc(N)o1 + Cl (hydrogen chloride)", "type": "chlorination of a saturated carbon", "delta_h_kcal_per_mol": -32.8}
{"reaction": "CN(C)c1ccc(N)o1 + ClCl (chlorine) → CN(C)c1cc(Cl)c(N)o1 + Cl (hydrogen chloride)", "type": "chlorination of the aromatic ring", "delta_h_kcal_per_mol": -27.8}
{"reaction": "CN(C)c1ccc(N)o1 + ClCl (chlorine) → CN(C)c1oc(N)cc1Cl + Cl (hydrogen chloride)", "type": "chlorination of the aromatic ring", "delta_h_kcal_per_mol": -25.0}
{"reaction": "CN(C)c1ccc(S(C)(=O)=O)o1 + ClCl (chlorine) → CN(CCl)c1ccc(S(C)(=O)=O)o1 + Cl (hydrogen chloride)", "type": "chlorination of a saturated carbon", "delta_h_kcal_per_mol": -31.3}
{"reaction": "CN(C)c1ccc(S(C)(=O)=O)o1 + ClCl (chlorine) → CN(C)c1cc(Cl)c(S(C)(=O)=O)o1 + Cl (hydrogen chloride)", "type": "chlorination of the aromatic ring", "delta_h_kcal_per_mol": -24.2}
{"reaction": "CN(C)c1ccc(S(C)(=O)=O)o1 + ClCl (chlorine) → CN(C)c1oc(S(C)(=O)=O)cc1Cl + Cl (hydrogen chloride)", "type": "chlorination of the aromatic ring", "delta_h_kcal_per_mol": -23.2}
{"reaction": "CN(C)c1ccc(S(C)(=O)=O)o1 + O[N+](=O)[O-] (nitric acid) → CN(C)c1oc(S(C)(=O)=O)cc1[N+](=O)[O-] + O (water)", "type": "nitration of the aromatic ring with nitric acid", "delta_h_kcal_per_mol": -25.2}
{"reaction": "CN(C)c1ccc(S(C)(=O)=O)o1 + ClCl (chlorine) → CN(C)c1ccc(S(=O)(=O)CCl)o1 + Cl (hydrogen chloride)", "type": "chlorination of a saturated carbon", "delta_h_kcal_per_mol": -23.2}
{"reaction": "CN(C)c1ccc(S(C)(=O)=O)o1 + O[N+](=O)[O-] (nitric acid) → CN(C)c1cc([N+](=O)[O-])c(S(C)(=O)=O)o1 + O (water)", "type": "nitration of the aromatic ring with nitric acid", "delta_h_kcal_per_mol": -22.0}
{"reaction": "CN(C)c1ccc([N+](=O)[O-])o1 + ClCl (chlorine) → CN(C)c1cc(Cl)c([N+](=O)[O-])o1 + Cl (hydrogen chloride)", "type": "chlorination of the aromatic ring", "delta_h_kcal_per_mol": -23.8}
{"reaction": "CN(C)c1ccc([N+](=O)[O-])o1 + O[N+](=O)[O-] (nitric acid) → CN(C)c1cc([N+](=O)[O-])c([N+](=O)[O-])o1 + O (water)", "type": "nitration of the aromatic ring with nitric acid", "delta_h_kcal_per_mol": -17.5}
{"reaction": "CN(C)c1ccc([N+](=O)[O-])o1 + ClCl (chlorine) → CN(CCl)c1ccc([N+](=O)[O-])o1 + Cl (hydrogen chloride)", "type": "chlorination of a saturated carbon", "delta_h_kcal_per_mol": -31.2}
{"reaction": "CN(C)c1ccc([N+](=O)[O-])o1 + ClCl (chlorine) → CN(C)c1oc([N+](=O)[O-])cc1Cl + Cl (hydrogen chloride)", "type": "chlorination of the aromatic ring", "delta_h_kcal_per_mol": -23.0}
{"reaction": "CN(C)c1ccc([N+](=O)[O-])o1 + O[N+](=O)[O-] (nitric acid) → CN(C)c1oc([N+](=O)[O-])cc1[N+](=O)[O-] + O (water)", "type": "nitration of the aromatic ring with nitric acid", "delta_h_kcal_per_mol": -24.4}
{"reaction": "CN(C)c1ccc([N+](=O)[O-])o1 + 3 [H][H] (hydrogen) → CN(C)c1ccc(N)o1 + 2 O (water)", "type": "reduction of the nitro group with hydrogen", "delta_h_kcal_per_mol": -110.2}